Enthalpies of isomers (computed, gas phase, 298.15 K):

C6H8N2O2 (±0.2 kcal/mol)

| isomer | enthalpy above the lowest of these (kcal/mol) |
| --- | --- |
| N#C[C@H]1CC[C@H]([N+](=O)[O-])C1 | 0.0 |
| N#C[C@H]1CC[C@@H]([N+](=O)[O-])C1 | 0.9 |

C15H20FN3O4S (±1 kcal/mol)

| isomer | enthalpy above the lowest of these (kcal/mol) |
| --- | --- |
| CCOC(=O)N(C(=O)[C@]1(F)CCCO1)[C@H](N)c1ccc(SC)cn1 | 0.0 |
| Nc1ccc(S(N)(=O)=O)c(OC(=O)[C@H]2CCC[C@@H]3CNC[C@H]32)c1F | 1.9 |
| COC(=O)NC[C@]1(CCO)[C@@H](/C(F)=C/c2ccns2)CCN1C=O | 4.1 |

C7H14O (±0.18 kcal/mol)

| isomer | enthalpy above the lowest of these (kcal/mol) |
| --- | --- |
| C[C@H]1CCO[C@@H](C)C1 | 0.0 |
| C[C@H]1CCO[C@H](C)C1 | 2.1 |